**Bond dissociation enthalpy by substituent (computed, isolated molecules, 298.15 K, from a machine-learned potential, ±2 kJ/mol)**

substituent,molecule,product,bond dissociation enthalpy (kJ/mol)
fluoro,CSc1ccc2cccc(F)c2c1,CSc1[c]c2c(F)cccc2cc1 + [H],476
methyl,CSc1ccc2cccc(C)c2c1,CSc1[c]c2c(C)cccc2cc1 + [H],463
vinyl,C=Cc1cccc2ccc(SC)cc12,C=Cc1cccc2ccc(SC)[c]c12 + [H],466
methylthio,CSc1ccc2cccc(SC)c2c1,CSc1[c]c2c(SC)cccc2cc1 + [H],470
acetoxy,CSc1ccc2cccc(OC(C)=O)c2c1,CSc1[c]c2c(OC(C)=O)cccc2cc1 + [H],472
mercapto,CSc1ccc2cccc(S)c2c1,CSc1[c]c2c(S)cccc2cc1 + [H],466
formyl,CSc1ccc2cccc(C=O)c2c1,CSc1[c]c2c(C=O)cccc2cc1 + [H],468
carboxy,CSc1ccc2cccc(C(=O)O)c2c1,CSc1[c]c2c(C(=O)O)cccc2cc1 + [H],466

substituent,molecule,product,bond dissociation enthalpy (kJ/mol)
phenyl,Fc1ncccc1-c1ccccc1,Fc1n[c]ccc1-c1ccccc1 + [H],456
ethyl,CCc1cccnc1F,CCc1cc[c]nc1F + [H],456
H,Fc1ccccn1 (2-fluoropyridine),Fc1ccc[c]n1 + [H],455
amino,Nc1cccnc1F,Nc1cc[c]nc1F + [H],460
dimethylamino,CN(C)c1cccnc1F,CN(C)c1cc[c]nc1F + [H],457
carbamoyl,NC(=O)c1cccnc1F,NC(=O)c1cc[c]nc1F + [H],457
cyano,N#Cc1cccnc1F,N#Cc1cc[c]nc1F + [H],458
isopropyl,CC(C)c1cccnc1F,CC(C)c1cc[c]nc1F + [H],456

substituent,molecule,product,bond dissociation enthalpy (kJ/mol)
chloro,O=C(O)c1ccnc(Cl)c1,O=C(O)c1[c]cnc(Cl)c1 + [H],484
acetamido,CC(=O)Nc1cc(C(=O)O)ccn1,CC(=O)Nc1cc(C(=O)O)[c]cn1 + [H],486
nitro,O=C(O)c1ccnc([N+](=O)[O-])c1,O=C(O)c1[c]cnc([N+](=O)[O-])c1 + [H],485
fluoro,O=C(O)c1ccnc(F)c1,O=C(O)c1[c]cnc(F)c1 + [H],486
isopropyl,CC(C)c1cc(C(=O)O)ccn1,CC(C)c1cc(C(=O)O)[c]cn1 + [H],480
methylsulfonyl,CS(=O)(=O)c1cc(C(=O)O)ccn1,CS(=O)(=O)c1cc(C(=O)O)[c]cn1 + [H],484
formyl,O=Cc1cc(C(=O)O)ccn1,O=Cc1cc(C(=O)O)[c]cn1 + [H],482
ethynyl,C#Cc1cc(C(=O)O)ccn1,C#Cc1cc(C(=O)O)[c]cn1 + [H],481